**Geometry, calculated (isolated molecules, Å, at the energy minimum)**

13
C4H6O3
C -0.376 -0.851 -0.472
H 1.652 1.733 0.529
C 1.244 1.040 -0.226
H -0.619 -1.868 -0.156
C 0.797 -0.305 0.325
C -1.603 -0.002 -0.317
O 0.545 -0.232 1.709
H -0.204 0.364 1.819
H 1.650 -0.978 0.211
O -1.656 0.966 0.410
H -0.127 -0.894 -1.535
H -2.487 -0.304 -0.901
O 1.185 1.329 -1.395

Structure: O=CC[C@H](O)C=O